Relaxed molecules: calculated positions (Å); atoms in the order of the SMILES, hydrogens last

# O=CC=C=C[C@H]1CO1

| atom | x (Å) | y (Å) | z (Å) |
| --- | --- | --- | --- |
| O1 | -1.083 | 3.962 | -1.113 |
| C2 | -1.052 | 2.771 | -0.907 |
| C3 | -0.310 | 2.166 | 0.217 |
| C4 | -0.316 | 0.864 | 0.386 |
| C5 | -0.340 | -0.438 | 0.504 |
| C6 | 0.656 | -1.323 | -0.135 |
| C7 | 0.973 | -2.627 | 0.449 |
| O8 | 0.128 | -2.528 | -0.698 |
| H9 | -1.583 | 2.057 | -1.557 |
| H10 | 0.225 | 2.833 | 0.880 |
| H11 | -1.118 | -0.912 | 1.092 |
| H12 | 1.403 | -0.831 | -0.745 |
| H13 | 1.944 | -3.066 | 0.267 |
| H14 | 0.472 | -2.929 | 1.360 |

Bonds of each atom but hydrogen, with their lengths:
O1: C2 1.209
C2: O1 1.209, C3 1.476, H9 1.102
C3: C2 1.476, C4 1.313, H10 1.082
C4: C3 1.313, C5 1.308
C5: C4 1.308, C6 1.478, H11 1.084
C6: C5 1.478, C7 1.464, O8 1.431, H12 1.083
C7: C6 1.464, O8 1.428, H13 1.081, H14 1.083
O8: C6 1.431, C7 1.428

# C#CC/C=C\C(=C)c1ccco1

| atom | x (Å) | y (Å) | z (Å) |
| --- | --- | --- | --- |
| C1 | -2.299 | 0.816 | -3.849 |
| C2 | -1.326 | 0.367 | -3.296 |
| C3 | -0.165 | -0.185 | -2.596 |
| C4 | -0.560 | -1.227 | -1.585 |
| C5 | -0.590 | -1.059 | -0.259 |
| C6 | -0.300 | 0.191 | 0.467 |
| C7 | -0.839 | 1.371 | 0.120 |
| C8 | 0.579 | 0.055 | 1.618 |
| C9 | 1.318 | -0.992 | 2.083 |
| C10 | 1.994 | -0.525 | 3.253 |
| C11 | 1.617 | 0.767 | 3.408 |
| O12 | 0.756 | 1.139 | 2.426 |
| H13 | -3.151 | 1.213 | -4.340 |
| H14 | 0.377 | 0.625 | -2.110 |
| H15 | 0.503 | -0.635 | -3.333 |
| H16 | -0.834 | -2.195 | -1.985 |
| H17 | -0.843 | -1.916 | 0.356 |
| H18 | -0.616 | 2.268 | 0.680 |
| H19 | -1.526 | 1.440 | -0.709 |
| H20 | 1.380 | -1.968 | 1.634 |
| H21 | 2.667 | -1.075 | 3.886 |
| H22 | 1.856 | 1.523 | 4.132 |

Bonds of each atom but hydrogen, with their lengths:
C1: C2 1.206, H13 1.060
C2: C1 1.206, C3 1.464
C3: C2 1.464, C4 1.505, H14 1.089, H15 1.092
C4: C3 1.505, C5 1.337, H16 1.083
C5: C4 1.337, C6 1.474, H17 1.085
C6: C5 1.474, C7 1.343, C8 1.455
C7: C6 1.343, H18 1.081, H19 1.079
C8: C6 1.455, C9 1.363, O12 1.364
C9: C8 1.363, C10 1.430, H20 1.076
C10: C9 1.430, C11 1.355, H21 1.075
C11: C10 1.355, O12 1.358, H22 1.074
O12: C8 1.364, C11 1.358

# C=CC(=O)C(=O)c1ccc(C(F)(F)F)cc1

| atom | x (Å) | y (Å) | z (Å) |
| --- | --- | --- | --- |
| C1 | 1.328 | 3.898 | -2.677 |
| C2 | 0.413 | 3.357 | -1.871 |
| C3 | 0.794 | 2.277 | -0.934 |
| O4 | 1.935 | 1.906 | -0.753 |
| C5 | -0.354 | 1.680 | -0.111 |
| O6 | -1.262 | 2.425 | 0.195 |
| C7 | -0.314 | 0.258 | 0.325 |
| C8 | -1.279 | -0.157 | 1.247 |
| C9 | -1.326 | -1.476 | 1.663 |
| C10 | -0.407 | -2.389 | 1.151 |
| C11 | -0.490 | -3.830 | 1.564 |
| F12 | -0.941 | -3.963 | 2.815 |
| F13 | 0.697 | -4.439 | 1.498 |
| F14 | -1.326 | -4.515 | 0.772 |
| C15 | 0.552 | -1.989 | 0.228 |
| C16 | 0.603 | -0.662 | -0.183 |
| H17 | 2.355 | 3.560 | -2.636 |
| H18 | 1.069 | 4.675 | -3.380 |
| H19 | -0.622 | 3.667 | -1.877 |
| H20 | -1.983 | 0.570 | 1.625 |
| H21 | -2.064 | -1.798 | 2.382 |
| H22 | 1.263 | -2.705 | -0.157 |
| H23 | 1.358 | -0.348 | -0.885 |

Bonds of each atom but hydrogen, with their lengths:
C1: C2 1.334, H17 1.082, H18 1.079
C2: C1 1.334, C3 1.480, H19 1.080
C3: C2 1.480, O4 1.213, C5 1.534
O4: C3 1.213
C5: C3 1.534, O6 1.214, C7 1.488
O6: C5 1.214
C7: C5 1.488, C8 1.398, C16 1.395
C8: C7 1.398, C9 1.384, H20 1.080
C9: C8 1.384, C10 1.393, H21 1.079
C10: C9 1.393, C11 1.501, C15 1.390
C11: C10 1.501, F12 1.336, F13 1.336, F14 1.340
F12: C11 1.336
F13: C11 1.336
F14: C11 1.340
C15: C10 1.390, C16 1.390, H22 1.080
C16: C7 1.395, C15 1.390, H23 1.078

# S[C@H]1O[C@@H]1Cl

| atom | x (Å) | y (Å) | z (Å) |
| --- | --- | --- | --- |
| S1 | -0.938 | -0.610 | 1.536 |
| C2 | -0.266 | -0.333 | -0.080 |
| O3 | -0.429 | 0.966 | -0.682 |
| C4 | 0.843 | 0.597 | -0.239 |
| Cl5 | 2.059 | 0.313 | -1.463 |
| H6 | -2.165 | -0.937 | 1.115 |
| H7 | -0.346 | -1.151 | -0.784 |
| H8 | 1.241 | 1.155 | 0.597 |

Bonds of each atom but hydrogen, with their lengths:
S1: C2 1.772, H6 1.338
C2: S1 1.772, O3 1.441, C4 1.456, H7 1.082
O3: C2 1.441, C4 1.397
C4: C2 1.456, O3 1.397, Cl5 1.749, H8 1.081
Cl5: C4 1.749